## Calculated proton affinities of CCCOC(=O)C(N)Br (isolated molecules, 298.15 K, machine-learned potential, ±0.02 eV)

ion formed: atom, proton affinity (eV)
CCCOC(=O)C([NH3+])Br: N, 8.937
CCCOC(=[OH+])C(N)Br: O, 8.673